**Reaction enthalpies from bond strengths (computed, isolated molecules, 298.15 K, bond dissociation enthalpies in kcal/mol, ±0.5 kcal/mol)**

N#CN1CCC(N)C1 + BrBr -> N#CN1CCC(Br)C1 + NBr; broken C-N in N#CN1CCC(N)C1 84.8, Br-Br in BrBr 46.0; formed C-Br in N#CN1CCC(Br)C1 68.4, N-Br in NBr 52.1; ΔH 130.8 - 120.5 = 10.3 kcal/mol

N#CN1CCC(c2ccccc2)C1 + N -> N#CN + c1ccc(C2CCNC2)cc1; broken C-N in N#CN1CCC(c2ccccc2)C1 108.3, N-H in N 107.2; formed C-N in N#CN 116.9, N-H in c1ccc(C2CCNC2)cc1 91.8; ΔH 215.5 - 208.7 = 6.8 kcal/mol

N#CN1CCCC1 + N -> NN1CCCC1 + C#N; broken N-C in N#CN1CCCC1 108.3, N-H in N 107.2; formed N-N in NN1CCCC1 60.4, C-H in C#N 126.3; ΔH 215.5 - 186.7 = 28.8 kcal/mol

NC(=O)C1CCN(Br)C1 + O -> O=C(O)C1CCN(Br)C1 + N; broken C-N in NC(=O)C1CCN(Br)C1 100.8, O-H in O 118.6; formed C-O in O=C(O)C1CCN(Br)C1 109.8, N-H in N 107.2; ΔH 219.4 - 217.0 = 2.4 kcal/mol

NC(=O)C1CCN(F)C1 + ClCl -> NC(=O)Cl + FN1CCC(Cl)C1; broken C-C in NC(=O)C1CCN(F)C1 85.9, Cl-Cl in ClCl 57.8; formed C-Cl in NC(=O)Cl 84.4, C-Cl in FN1CCC(Cl)C1 82.5; ΔH 143.7 - 166.9 = -23.2 kcal/mol